# Bond lengths and angles of CS(=O)(=O)c1cccc(C(=O)OCN)c1, calculated (isolated molecules, atoms numbered as in the SMILES, hydrogens last)

| bond | length (Å) |
| --- | --- |
| C1-S2 | 1.767 |
| S2=O3 | 1.433 |
| S2=O4 | 1.433 |
| S2-C5 | 1.766 |
| C5:C6 | 1.391 |
| C6:C7 | 1.391 |
| C7:C8 | 1.389 |
| C8:C9 | 1.394 |
| C9-C10 | 1.491 |
| C10=O11 | 1.208 |
| C10-O12 | 1.336 |
| O12-C13 | 1.464 |
| C13-N14 | 1.412 |
| C9:C15 | 1.392 |
| C15:C5 | 1.389 |
| C1-H16 | 1.086 |
| C1-H17 | 1.088 |
| C1-H18 | 1.086 |
| C6-H19 | 1.081 |
| C7-H20 | 1.080 |
| C8-H21 | 1.080 |
| C13-H22 | 1.086 |
| C13-H23 | 1.086 |
| N14-H24 | 1.009 |
| N14-H25 | 1.009 |
| C15-H26 | 1.080 |

| angle | value (degrees) |
| --- | --- |
| C1-S2-O3 | 107.6 |
| C1-S2-O4 | 107.8 |
| C1-S2-C5 | 103.2 |
| O3-S2-O4 | 120.9 |
| O3-S2-C5 | 108.0 |
| O4-S2-C5 | 108.0 |
| S2-C5-C6 | 119.4 |
| S2-C5-C15 | 119.0 |
| C6-C5-C15 | 121.6 |
| C5-C6-C7 | 119.1 |
| C6-C7-C8 | 120.0 |
| C7-C8-C9 | 120.3 |
| C8-C9-C10 | 118.1 |
| C8-C9-C15 | 120.1 |